Tautomeric equilibria (computed, gas phase, 298.15 K, ±0.03 eV)

tautomer A: tautomer B | ΔH (A to B) (eV) | ΔG (A to B) (eV) | B at equilibrium (%)
CCc1ccc2cc(C(N)=O)oc2c1: CCc1ccc2cc(C(=N)O)oc2c1 | 0.507 | 0.532 | <1
CCc1ccc2cc(N)oc2c1: CCc1ccc2c(c1)OC(=N)C2 | 0.003 | 0.005 | 45
CCc1ccc2cc(NC(C)=O)oc2c1: C=C(O)Nc1cc2ccc(CC)cc2o1 | 1.028 | 1.047 | <1
CCc1ccc2cc(NC(C)=O)oc2c1: CCc1ccc2cc(N=C(C)O)oc2c1 | 0.316 | 0.345 | <1
CCc1ccc2cc(NC(C)=O)oc2c1: C=C(O)N=C1Cc2ccc(CC)cc2O1 | 1.063 | 1.094 | <1
CCc1ccc2cc(NC(C)=O)oc2c1: CCc1ccc2c(c1)OC(=NC(C)=O)C2 | 0.300 | 0.310 | <1
CN(C)c1cc2ccc(C(N)=O)cc2o1: CN(C)c1cc2ccc(C(=N)O)cc2o1 | 0.495 | 0.506 | <1